# Calculated conformers of CC(=O)O/C=C(/C(N)=O)C1CC1 (gas phase, atoms numbered as in the SMILES, hydrogens last, ±0.4 kJ/mol)

conformer: shape | energy above the lowest (kJ/mol)
- 1: C1-C2-O4-C5 -177°; C2-O4-C5-C6 -177°; C5-C6-C7-N8 177°; C6-C7-N8-H17 174°; C5-C6-C10-C11 45° | 0.0
- 2: C1-C2-O4-C5 177°; C2-O4-C5-C6 175°; C5-C6-C7-N8 26°; C6-C7-N8-H17 25°; C5-C6-C10-C11 34° | 5.7
- 3: C1-C2-O4-C5 -175°; C2-O4-C5-C6 58°; C5-C6-C7-N8 174°; C6-C7-N8-H17 8°; C5-C6-C10-C11 48° | 7.5
- 4: C1-C2-O4-C5 177°; C2-O4-C5-C6 176°; C5-C6-C7-N8 30°; C6-C7-N8-H17 24°; C5-C6-C10-C11 -120° | 7.8